## Computed reaction enthalpies from bond strengths (gas phase, 298.15 K, bond dissociation enthalpies in kJ/mol, ±1.8 kJ/mol)

Nc1ncon1 + [H][H] -> c1ncon1 + N: ΔH -29.7 kJ/mol
  broken: C-N in Nc1ncon1 482.6, H-H in [H][H] 435.4
  formed: C-H in c1ncon1 499.1, N-H in N 448.6